Relaxed molecules: calculated positions (Å); atoms in the order of the SMILES, hydrogens last

# C/C=C\C=N

Positions:
C1 -0.213 1.530 0.812
C2 0.680 0.914 -0.217
C3 0.637 -0.339 -0.694
C4 -0.312 -1.369 -0.293
N5 -0.243 -2.537 -0.814
H6 -0.730 2.394 0.393
H7 0.378 1.892 1.653
H8 -0.961 0.842 1.196
H9 1.447 1.568 -0.615
H10 1.354 -0.652 -1.441
H11 -1.065 -1.107 0.451
H12 -0.971 -3.135 -0.432

# C=C(C)CN(C)/C=C\S

Positions:
C1 2.047 0.112 0.405
C2 1.276 0.318 -0.663
C3 1.803 0.877 -1.950
C4 -0.203 0.037 -0.672
N5 -0.703 -0.613 0.534
C6 -0.533 -2.055 0.496
C7 -1.983 -0.212 0.947
C8 -2.297 1.022 1.363
S9 -1.187 2.366 1.536
H10 1.634 -0.290 1.320
H11 3.102 0.346 0.379
H12 1.639 0.180 -2.773
H13 1.285 1.804 -2.207
H14 2.868 1.086 -1.881
H15 -0.441 -0.574 -1.556
H16 -0.731 0.982 -0.805
H17 -1.164 -2.524 -0.273
H18 -0.785 -2.480 1.464
H19 0.507 -2.288 0.278
H20 -2.755 -0.977 0.961
H21 -3.314 1.248 1.644
H22 -0.066 1.633 1.454

# CC(=O)C[C@H]1CC[C@H]1C1CC1

Positions:
C1 -1.385 -2.314 -1.910
C2 -0.966 -0.875 -1.758
O3 -0.223 -0.339 -2.551
C4 -1.514 -0.140 -0.554
C5 -0.783 1.149 -0.263
C6 -1.141 1.945 1.010
C7 0.358 2.288 1.160
C8 0.688 1.089 0.234
C9 1.044 -0.155 0.994
C10 1.653 -1.322 0.267
C11 2.493 -0.490 1.200
H12 -1.110 -2.682 -2.894
H13 -2.455 -2.426 -1.747
H14 -0.877 -2.907 -1.148
H15 -1.489 -0.815 0.305
H16 -2.574 0.054 -0.752
H17 -0.828 1.800 -1.137
H18 -1.480 1.285 1.808
H19 -1.846 2.767 0.912
H20 0.787 2.265 2.160
H21 0.599 3.239 0.687
H22 1.441 1.263 -0.537
H23 0.388 -0.402 1.821
H24 1.822 -1.207 -0.793
H25 1.392 -2.321 0.587
H26 2.790 -0.928 2.140
H27 3.219 0.176 0.757

# CP(C)[C@H](C=O)/C=C/c1cccs1

Positions:
C1 1.528 -2.136 0.925
P2 1.007 -1.196 2.409
C3 -0.794 -1.543 2.388
C4 1.012 0.553 1.683
C5 0.709 1.436 2.863
O6 -0.362 1.957 3.063
C7 0.091 0.755 0.538
C8 0.471 0.681 -0.746
C9 -0.402 0.826 -1.896
C10 -0.026 0.820 -3.216
C11 -1.117 0.978 -4.111
C12 -2.308 1.098 -3.456
S13 -2.111 1.022 -1.755
H14 1.423 -3.198 1.143
H15 0.927 -1.888 0.050
H16 2.578 -1.937 0.714
H17 -0.952 -2.552 2.768
H18 -1.308 -0.847 3.051
H19 -1.219 -1.469 1.388
H20 2.058 0.704 1.400
H21 1.534 1.544 3.588
H22 -0.943 0.956 0.789
H23 1.515 0.503 -0.986
H24 1.003 0.708 -3.525
H25 -1.024 1.000 -5.185
H26 -3.290 1.228 -3.878

# C#CCCOC(=S)CO

Positions:
C1 -0.310 1.506 -3.949
C2 -0.202 1.511 -2.750
C3 -0.074 1.471 -1.297
C4 -0.050 0.036 -0.807
O5 0.047 0.103 0.624
C6 0.096 -1.035 1.301
S7 0.062 -2.537 0.672
C8 0.192 -0.742 2.778
O9 0.243 -1.883 3.580
H10 -0.409 1.515 -5.007
H11 0.841 1.976 -0.988
H12 -0.910 1.997 -0.836
H13 0.804 -0.513 -1.198
H14 -0.958 -0.501 -1.078
H15 1.085 -0.129 2.926
H16 -0.675 -0.129 3.041
H17 0.217 -2.645 2.985

# C/N=N/Cc1ccc(C(F)(F)F)cc1

Positions:
C1 3.230 -2.498 -1.115
N2 1.782 -2.524 -0.928
N3 1.441 -2.091 0.183
C4 -0.026 -2.089 0.348
C5 -0.506 -0.665 0.348
C6 -0.606 0.060 1.531
C7 -1.013 1.389 1.517
C8 -1.321 1.997 0.307
C9 -1.729 3.439 0.258
F10 -2.748 3.637 -0.587
F11 -2.107 3.899 1.454
F12 -0.725 4.221 -0.163
C13 -1.221 1.286 -0.886
C14 -0.811 -0.039 -0.861
H15 3.553 -3.508 -1.356
H16 3.439 -1.867 -1.978
H17 3.743 -2.124 -0.231
H18 -0.233 -2.558 1.309
H19 -0.486 -2.661 -0.457
H20 -0.366 -0.417 2.472
H21 -1.094 1.946 2.438
H22 -1.466 1.764 -1.822
H23 -0.729 -0.597 -1.783

# Fc1ccc([C@H]2C[C@H]2[SiH3])cc1

Positions:
F1 -0.090 4.299 -0.302
C2 -0.277 2.981 -0.122
C3 -0.947 2.262 -1.093
C4 -1.133 0.898 -0.898
C5 -0.656 0.261 0.246
C6 -0.865 -1.198 0.475
C7 -0.789 -2.178 -0.649
C8 0.301 -2.168 0.406
Si9 2.006 -1.603 -0.055
C10 0.015 1.025 1.205
C11 0.209 2.389 1.030
H12 -1.311 2.765 -1.976
H13 -1.658 0.320 -1.647
H14 -1.593 -1.428 1.244
H15 -1.483 -3.005 -0.653
H16 -0.530 -1.798 -1.628
H17 0.251 -2.981 1.121
H18 2.678 -0.936 1.079
H19 2.819 -2.771 -0.454
H20 1.927 -0.664 -1.190
H21 0.393 0.543 2.096
H22 0.730 2.988 1.763

# N[C@H]1C(=O)OC[C@@H]1O

Positions:
N1 -0.097 1.456 -1.311
C2 0.077 0.163 -0.697
C3 1.493 -0.238 -0.297
O4 2.521 0.087 -0.813
O5 1.434 -1.037 0.796
C6 0.066 -1.187 1.222
C7 -0.662 0.001 0.617
O8 -2.032 -0.276 0.500
H9 0.413 2.159 -0.790
H10 0.296 1.457 -2.243
H11 -0.295 -0.608 -1.377
H12 0.058 -1.213 2.306
H13 -0.344 -2.115 0.825
H14 -0.491 0.893 1.232
H15 -2.434 0.457 0.027